**Calculated electron affinities of radicals (gas phase, 298.15 K, machine-learned potential, ±2 kJ/mol)**

radical: anion; electron affinity (kJ/mol)
O=C(O)[C]1CCC2CSCOC12: O=C(O)[C-]1CCC2CSCOC12; 180.2
[O]C(=O)C1CCC1Cl: O=C([O-])C1CCC1Cl; 355.6
[O]C(=O)C1CCC2CSCOC21: O=C([O-])C1CCC2CSCOC21; 356.0